Conformers, computed (isolated molecules, atoms numbered as in the SMILES, hydrogens last, from a machine-learned potential, ±0.1 kcal/mol)

OCC=C=CCB(O)O

{"conformer": "1", "shape": "H10-O1-C2-C3 -177°; O1-C2-C3-C4 -4°; C4-C5-C6-B7 -87°; C5-C6-B7-O8 -152°; C6-B7-O8-H17 -177°; hydrogen bond O9-H···O1 1.94 Å", "relative_energy_kcal_per_mol": 0.00}
{"conformer": "2", "shape": "H10-O1-C2-C3 77°; O1-C2-C3-C4 25°; C4-C5-C6-B7 89°; C5-C6-B7-O8 155°; C6-B7-O8-H17 178°; hydrogen bond O9-H···O1 2.06 Å", "relative_energy_kcal_per_mol": 0.98}
{"conformer": "3", "shape": "H10-O1-C2-C3 -175°; O1-C2-C3-C4 -3°; C4-C5-C6-B7 -86°; C5-C6-B7-O8 -153°; C6-B7-O8-H17 3°; hydrogen bond O9-H···O1 1.96 Å", "relative_energy_kcal_per_mol": 2.46}

OCC=C=CCc1ccc(C(F)(F)F)cc1

{"conformer": "1", "shape": "H17-O1-C2-C3 -56°; O1-C2-C3-C4 111°; C4-C5-C6-C7 6°; C5-C6-C7-C8 87°; C9-C10-C11-F12 -141°", "relative_energy_kcal_per_mol": 0.00}
{"conformer": "2", "shape": "H17-O1-C2-C3 -58°; O1-C2-C3-C4 118°; C4-C5-C6-C7 -116°; C5-C6-C7-C8 62°; C9-C10-C11-F12 160°", "relative_energy_kcal_per_mol": 1.57}
{"conformer": "3", "shape": "H17-O1-C2-C3 -57°; O1-C2-C3-C4 120°; C4-C5-C6-C7 118°; C5-C6-C7-C8 -60°; C9-C10-C11-F12 42°", "relative_energy_kcal_per_mol": 1.62}
{"conformer": "4", "shape": "H17-O1-C2-C3 -58°; O1-C2-C3-C4 120°; C4-C5-C6-C7 120°; C5-C6-C7-C8 -71°; C9-C10-C11-F12 -96°", "relative_energy_kcal_per_mol": 1.69}
{"conformer": "5", "shape": "H17-O1-C2-C3 -59°; O1-C2-C3-C4 119°; C4-C5-C6-C7 -119°; C5-C6-C7-C8 -96°; C9-C10-C11-F12 53°", "relative_energy_kcal_per_mol": 1.69}

OCCCC=C=CC(F)(F)F

{"conformer": "1", "shape": "H12-O1-C2-C3 163°; O1-C2-C3-C4 -58°; C2-C3-C4-C5 -60°; C3-C4-C5-C6 110°; C6-C7-C8-F9 122°", "relative_energy_kcal_per_mol": 0.00}
{"conformer": "2", "shape": "H12-O1-C2-C3 -82°; O1-C2-C3-C4 76°; C2-C3-C4-C5 -63°; C3-C4-C5-C6 123°; C6-C7-C8-F9 121°", "relative_energy_kcal_per_mol": 0.67}
{"conformer": "3", "shape": "H12-O1-C2-C3 -179°; O1-C2-C3-C4 -62°; C2-C3-C4-C5 -177°; C3-C4-C5-C6 -118°; C6-C7-C8-F9 -1°", "relative_energy_kcal_per_mol": 1.36}
{"conformer": "4", "shape": "H12-O1-C2-C3 -172°; O1-C2-C3-C4 179°; C2-C3-C4-C5 -74°; C3-C4-C5-C6 -6°; C6-C7-C8-F9 -120°", "relative_energy_kcal_per_mol": 1.53}
{"conformer": "5", "shape": "H12-O1-C2-C3 179°; O1-C2-C3-C4 179°; C2-C3-C4-C5 66°; C3-C4-C5-C6 -122°; C6-C7-C8-F9 2°", "relative_energy_kcal_per_mol": 1.80}

OCCCC=C=Cc1ccccc1

{"conformer": "1", "shape": "H14-O1-C2-C3 180°; O1-C2-C3-C4 -62°; C2-C3-C4-C5 180°; C3-C4-C5-C6 4°; C6-C7-C8-C9 -179°", "relative_energy_kcal_per_mol": 0.00}
{"conformer": "2", "shape": "H14-O1-C2-C3 -178°; O1-C2-C3-C4 63°; C2-C3-C4-C5 -178°; C3-C4-C5-C6 -115°; C6-C7-C8-C9 179°", "relative_energy_kcal_per_mol": 0.36}
{"conformer": "3", "shape": "H14-O1-C2-C3 59°; O1-C2-C3-C4 177°; C2-C3-C4-C5 178°; C3-C4-C5-C6 -4°; C6-C7-C8-C9 176°", "relative_energy_kcal_per_mol": 0.63}
{"conformer": "4", "shape": "H14-O1-C2-C3 -177°; O1-C2-C3-C4 -179°; C2-C3-C4-C5 -66°; C3-C4-C5-C6 119°; C6-C7-C8-C9 -178°", "relative_energy_kcal_per_mol": 0.77}
{"conformer": "5", "shape": "H14-O1-C2-C3 70°; O1-C2-C3-C4 -66°; C2-C3-C4-C5 179°; C3-C4-C5-C6 113°; C6-C7-C8-C9 0°", "relative_energy_kcal_per_mol": 0.95}